Bond dissociation enthalpies, calculated (isolated molecules, 298.15 K, ±0.7 kcal/mol):

O=C(Nc1cccc(B(O)O)c1)NC12CCCSC1CCC2

bond: radicals formed; bond dissociation enthalpy (kcal/mol)
- C-N: O=[C]NC12CCCSC1CCC2 + [NH]c1cccc(B(O)O)c1; 82.7
- C-H: O=C(Nc1cccc(B(O)O)c1)NC12CCCS[C]1CCC2 + [H]; 93.5
- C-N: [NH]C(=O)Nc1cccc(B(O)O)c1 + C1CSC2CCC[C]2C1; 94.8
- C-H: O=C(Nc1cccc(B(O)O)c1)NC12CC[CH]SC1CCC2 + [H]; 95.7
- N-H: O=C([N]c1cccc(B(O)O)c1)NC12CCCSC1CCC2 + [H]; 95.8
- C-H: O=C(Nc1cccc(B(O)O)c1)NC12C[CH]CC1SCCC2 + [H]; 96.4
- C-H: O=C(Nc1cccc(B(O)O)c1)NC12CC[CH]C1SCCC2 + [H]; 96.9
- C-N: O=[C]Nc1cccc(B(O)O)c1 + [NH]C12CCCSC1CCC2; 97.9
- C-H: O=C(Nc1cccc(B(O)O)c1)NC12C[CH]CSC1CCC2 + [H]; 98.0
- C-H: O=C(Nc1cccc(B(O)O)c1)NC12[CH]CCC1SCCC2 + [H]; 98.8
- C-H: O=C(Nc1cccc(B(O)O)c1)NC12[CH]CCSC1CCC2 + [H]; 100.0
- N-H: O=C([N]C12CCCSC1CCC2)Nc1cccc(B(O)O)c1 + [H]; 104.0
- C-N: [NH]C(=O)NC12CCCSC1CCC2 + OB(O)c1c[c]ccc1; 107.3
- C-H: O=C(Nc1[c]c(B(O)O)ccc1)NC12CCCSC1CCC2 + [H]; 108.5
- C-H: O=C(Nc1c[c]cc(B(O)O)c1)NC12CCCSC1CCC2 + [H]; 112.3
- C-H: O=C(Nc1[c]ccc(B(O)O)c1)NC12CCCSC1CCC2 + [H]; 112.9
- C-H: O=C(Nc1cc[c]c(B(O)O)c1)NC12CCCSC1CCC2 + [H]; 113.0
- O-H: [O]B(O)c1cccc(NC(=O)NC23CCCSC2CCC3)c1 + [H]; 116.8
- C-B: O=C(Nc1c[c]ccc1)NC12CCCSC1CCC2 + O[B]O; 119.4
- B-O: O=C(Nc1cccc([B]O)c1)NC12CCCSC1CCC2 + [OH]; 150.3

O=C(Nc1cccc(Cl)c1)Nc1cnccn1

- C-N: O=[C]Nc1cnccn1 + [NH]c1cccc(Cl)c1; 86.0
- C-N: O=[C]Nc1cccc(Cl)c1 + [NH]c1cnccn1; 88.1
- N-H: O=C([N]c1cccc(Cl)c1)Nc1cnccn1 + [H]; 96.2
- C-Cl: O=C(Nc1c[c]ccc1)Nc1cnccn1 + [Cl]; 96.8
- N-H: O=C([N]c1cnccn1)Nc1cccc(Cl)c1 + [H]; 102.9
- C-H: O=C(Nc1cccc(Cl)c1)Nc1[c]nccn1 + [H]; 106.3
- C-N: [NH]C(=O)Nc1cccc(Cl)c1 + [c]1cnccn1; 108.2
- C-N: [NH]C(=O)Nc1cnccn1 + Clc1c[c]ccc1; 109.0
- C-H: O=C(Nc1cccc(Cl)c1)Nc1cnc[c]n1 + [H]; 109.1
- C-H: O=C(Nc1cccc(Cl)c1)Nc1cn[c]cn1 + [H]; 110.2
- C-H: O=C(Nc1c[c]cc(Cl)c1)Nc1cnccn1 + [H]; 112.7
- C-H: O=C(Nc1[c]ccc(Cl)c1)Nc1cnccn1 + [H]; 114.0
- C-H: O=C(Nc1[c]c(Cl)ccc1)Nc1cnccn1 + [H]; 115.1
- C-H: O=C(Nc1cc[c]c(Cl)c1)Nc1cnccn1 + [H]; 115.2

O=C(Nc1cccc2c1NC2)NC1CCCCC1

- C-N: O=[C]NC1CCCCC1 + [NH]c1cccc2c1NC2; 80.8
- N-H: O=C(Nc1cccc2c1[N]C2)NC1CCCCC1 + [H]; 83.9
- N-H: O=C([N]c1cccc2c1NC2)NC1CCCCC1 + [H]; 86.0
- C-N: [NH]C(=O)Nc1cccc2c1NC2 + [CH]1CCCCC1; 90.8
- C-H: O=C(Nc1cccc2c1N[CH]2)NC1CCCCC1 + [H]; 92.3
- C-H: O=C(N[C]1CCCCC1)Nc1cccc2c1NC2 + [H]; 95.1
- C-N: O=[C]Nc1cccc2c1NC2 + [NH]C1CCCCC1; 95.8
- C-H: O=C(Nc1cccc2c1NC2)NC1C[CH]CCC1 + [H]; 98.6
- C-H: O=C(Nc1cccc2c1NC2)NC1CC[CH]CC1 + [H]; 98.9
- C-H: O=C(Nc1cccc2c1NC2)NC1[CH]CCCC1 + [H]; 100.1
- N-H: O=C([N]C1CCCCC1)Nc1cccc2c1NC2 + [H]; 100.4
- C-N: [NH]C(=O)NC1CCCCC1 + [c]1cccc2c1NC2; 107.7
- C-H: O=C(Nc1[c]ccc2c1NC2)NC1CCCCC1 + [H]; 112.3
- C-H: O=C(Nc1c[c]cc2c1NC2)NC1CCCCC1 + [H]; 112.8
- C-H: O=C(Nc1cc[c]c2c1NC2)NC1CCCCC1 + [H]; 113.9

O=C(Nc1cccc2cccnc12)c1cccnc1

- C-N: O=[C]c1cccnc1 + [NH]c1cccc2cccnc12; 84.8
- N-H: O=C([N]c1cccc2cccnc12)c1cccnc1 + [H]; 101.0
- C-C: O=[C]Nc1cccc2cccnc12 + [c]1cccnc1; 101.7
- C-H: O=C(Nc1cccc2cccnc12)c1[c]nccc1 + [H]; 105.0
- C-H: O=C(Nc1cccc2cc[c]nc12)c1cccnc1 + [H]; 107.3
- C-H: O=C(Nc1cccc2cccnc12)c1cc[c]nc1 + [H]; 107.5
- C-H: O=C(Nc1cccc2cccnc12)c1[c]ccnc1 + [H]; 111.0
- C-H: O=C(Nc1cccc2[c]ccnc12)c1cccnc1 + [H]; 112.7
- C-H: O=C(Nc1c[c]cc2cccnc12)c1cccnc1 + [H]; 112.8
- C-H: O=C(Nc1cccc2cccnc12)c1c[c]cnc1 + [H]; 113.2
- C-H: O=C(Nc1cc[c]c2cccnc12)c1cccnc1 + [H]; 113.7
- C-H: O=C(Nc1cccc2c[c]cnc12)c1cccnc1 + [H]; 113.8
- C-H: O=C(Nc1[c]ccc2cccnc12)c1cccnc1 + [H]; 113.9
- C-N: [NH]C(=O)c1cccnc1 + [c]1cccc2cccnc12; 116.5